Calculated positions (Å) and forces (eV/Å, ±0.009), distorted molecules. Atoms in the order of the SMILES, hydrogens last

C=C[C@@H](N=C=O)[C@H]1CO1

Energy above the relaxed shape: 2.356 eV

atom,x (Å),y (Å),z (Å),Fx (eV/Å),Fy (eV/Å),Fz (eV/Å)
C1,-0.862,0.676,2.540,-0.223,-1.949,-4.872
C2,-0.015,0.345,1.462,-0.764,0.233,4.498
C3,-0.383,0.286,0.091,-5.814,-0.149,-2.416
N4,0.149,1.370,-0.613,4.321,0.817,-0.945
C5,1.412,1.557,-0.715,-10.859,-3.020,1.603
O6,2.348,2.003,-1.044,8.509,3.346,-2.199
C7,-0.216,-1.129,-0.649,0.261,3.445,5.272
C8,0.159,-1.198,-1.942,1.993,1.543,-6.094
O9,1.211,-1.317,-0.931,-1.285,-0.428,-0.475
H10,-1.975,0.681,2.280,1.665,0.411,0.627
H11,-0.554,0.408,3.495,0.495,0.328,1.699
H12,1.049,0.149,1.606,-0.095,0.022,0.450
H13,-1.569,0.654,0.018,2.402,-1.745,0.356
H14,-0.713,-1.913,-0.148,-0.386,-0.897,0.446
H15,-0.065,-2.141,-2.481,0.353,0.811,0.147
H16,0.290,-0.191,-2.639,-0.573,-2.767,1.903

N#Cc1ccc(CC(=O)/N=C/C(F)F)cc1

Energy above the relaxed shape: 8.856 eV

atom,x (Å),y (Å),z (Å),Fx (eV/Å),Fy (eV/Å),Fz (eV/Å)
N1,2.314,4.931,2.903,-2.591,-3.215,-2.100
C2,1.716,4.000,2.414,4.402,2.565,2.896
C3,1.228,2.714,2.003,-6.674,8.657,0.182
C4,-0.145,2.982,1.636,7.599,-17.655,2.028
C5,-0.714,1.885,0.990,-4.914,-0.150,-1.654
C6,-0.303,0.640,1.181,7.728,-5.688,-2.345
C7,-0.761,-0.719,0.378,-1.111,4.645,7.148
C8,-0.928,-0.600,-0.967,0.262,-3.092,-5.164
O9,-0.954,0.291,-1.744,-0.075,2.600,-0.655
N10,-1.176,-1.921,-1.463,1.988,-3.851,-5.006
C11,-0.462,-2.505,-2.632,-4.737,5.467,8.194
C12,-1.042,-3.775,-3.042,3.078,2.343,-4.477
F13,-0.134,-4.672,-2.934,2.780,-3.137,0.672
F14,-1.020,-3.543,-4.499,-1.575,-0.583,1.664
C15,1.297,0.445,1.467,-7.827,0.287,0.021
C16,1.750,1.552,2.005,9.358,-3.775,3.366
H17,-0.425,3.739,1.405,-5.827,16.542,-3.888
H18,-1.658,1.783,0.253,1.646,1.548,1.995
H19,-0.272,-1.596,0.702,0.679,-0.717,0.308
H20,-1.744,-0.698,0.851,-0.561,-1.029,-0.404
H21,0.252,-1.759,-2.922,0.722,-0.832,-1.329
H22,-1.857,-4.219,-2.602,-2.902,0.317,0.455
H23,1.622,-0.528,1.607,0.999,-1.427,-0.010
H24,2.833,1.494,2.600,-2.449,0.182,-1.899